Geometry (computed, isolated molecules, Å, at the energy minimum)

O=C(O)C/C=C/c1cccc(C(=O)O)c1, C11H10O4:

Rotational constants (GHz): 1.792, 0.201, 0.183

25
O=C(O)C/C=C/c1cccc(C(=O)O)c1
O -3.3434 1.7116 2.5970
C -3.8750 1.4844 1.5435
O -5.0550 2.0318 1.1877
C -3.3592 0.5560 0.4746
C -1.9424 0.1481 0.7095
C -0.9991 0.2202 -0.2336
C 0.4069 -0.1733 -0.0799
C 0.9945 -0.4197 1.1678
C 2.3231 -0.8052 1.2645
C 3.1021 -0.9476 0.1202
C 2.5329 -0.6910 -1.1238
C 3.3086 -0.8104 -2.3819
O 2.8721 -0.5864 -3.4829
O 4.5836 -1.2027 -2.1795
C 1.1978 -0.3041 -1.2193
H -5.3296 2.5881 1.9274
H -3.4877 1.0311 -0.4969
H -4.0244 -0.3128 0.4837
H -1.7099 -0.2187 1.7010
H -1.2744 0.5834 -1.2188
H 0.4124 -0.2945 2.0701
H 2.7579 -0.9892 2.2365
H 4.1371 -1.2451 0.1892
H 4.9864 -1.2429 -3.0556
H 0.7846 -0.1113 -2.2003

O=C(O)C/C=C\c1cccc(C(=O)O)c1, C11H10O4:

Rotational constants (GHz): 1.764, 0.251, 0.225

25
O=C(O)C/C=C\c1cccc(C(=O)O)c1
O -0.1520 3.2101 1.9326
C 0.5108 2.4874 2.6305
O 1.3928 2.9590 3.5337
C 0.5020 0.9811 2.5936
C 1.6792 0.4684 1.8108
C 1.6432 -0.0515 0.5775
C 0.4724 -0.2051 -0.3025
C -0.5177 0.7768 -0.4299
C -1.5992 0.5834 -1.2829
C -1.7117 -0.5826 -2.0279
C -0.7199 -1.5572 -1.9220
C -0.7708 -2.8163 -2.7037
O 0.0609 -3.6878 -2.6609
O -1.8634 -2.9027 -3.4909
C 0.3655 -1.3634 -1.0735
H 1.3680 3.9219 3.4614
H -0.4368 0.6596 2.1531
H 0.5683 0.6138 3.6174
H 2.6344 0.5082 2.3185
H 2.5719 -0.4452 0.1805
H -0.4336 1.7059 0.1172
H -2.3503 1.3550 -1.3736
H -2.5465 -0.7351 -2.6945
H -1.7898 -3.7496 -3.9476
H 1.1225 -2.1341 -1.0170

O=C(O)C/C=C/c1ccccc1, C10H10O2:

Rotational constants (GHz): 3.198, 0.344, 0.317

22
O=C(O)C/C=C/c1ccccc1
O 2.2414 0.6278 3.0762
C 2.8940 1.0010 2.1386
O 3.9784 1.7925 2.2745
C 2.6530 0.6459 0.6944
C 1.3195 0.0105 0.4779
C 0.4600 0.4237 -0.4579
C -0.8627 -0.1506 -0.7325
C -1.5129 -1.0105 0.1596
C -2.7589 -1.5365 -0.1476
C -3.3844 -1.2118 -1.3489
C -2.7545 -0.3506 -2.2382
C -1.5065 0.1772 -1.9280
H 4.0769 1.9536 3.2212
H 3.4635 -0.0324 0.4111
H 2.7758 1.5422 0.0877
H 1.0742 -0.8201 1.1270
H 0.7499 1.2512 -1.0984
H -1.0507 -1.2561 1.1054
H -3.2495 -2.1953 0.5551
H -4.3564 -1.6216 -1.5834
H -3.2322 -0.0885 -3.1715
H -1.0179 0.8485 -2.6223

O=C(O)Cc1cccc(/C=C\C2CCC2)c1, C14H16O2:

Rotational constants (GHz): 0.597, 0.437, 0.270

32
O=C(O)Cc1cccc(/C=C\C2CCC2)c1
O -0.5187 1.2931 -1.9888
C -1.6769 1.6078 -1.9238
O -2.3469 2.1291 -2.9732
C -2.5913 1.4561 -0.7314
C -1.8721 1.2431 0.5691
C -2.0266 2.1448 1.6172
C -1.3716 1.9297 2.8271
C -0.5458 0.8270 2.9857
C -0.3544 -0.0761 1.9339
C 0.5525 -1.2217 2.1033
C 1.3925 -1.7046 1.1750
C 1.6322 -1.1655 -0.1907
C 3.0567 -1.2900 -0.7852
C 2.4128 -1.5485 -2.1632
C 1.1244 -1.9639 -1.4232
C -1.0475 0.1341 0.7418
H -1.7184 2.1633 -3.7052
H -3.2406 0.6069 -0.9618
H -3.2382 2.3307 -0.6878
H -2.6664 3.0089 1.4939
H -1.5040 2.6273 3.6422
H -0.0299 0.6662 3.9233
H 0.5463 -1.6898 3.0813
H 1.9883 -2.5713 1.4469
H 1.2884 -0.1347 -0.2757
H 3.5497 -2.1874 -0.4080
H 3.7261 -0.4397 -0.6745
H 2.2618 -0.6172 -2.7062
H 2.8831 -2.2772 -2.8192
H 1.1117 -3.0336 -1.2116
H 0.1679 -1.6651 -1.8495
H -0.9450 -0.5815 -0.0618

O=C(O)Cc1cccc(/C=C\O)c1, C10H10O3:

Rotational constants (GHz): 1.085, 0.613, 0.413

23
O=C(O)Cc1cccc(/C=C\O)c1
O 1.6928 0.9189 -1.7210
C 2.5197 0.6238 -0.8983
O 3.8401 0.7853 -1.1099
C 2.2597 0.0741 0.4857
C 0.8725 -0.4728 0.6485
C 0.6588 -1.8036 0.9871
C -0.6414 -2.2921 1.1016
C -1.7251 -1.4704 0.8323
C -1.5296 -0.1330 0.4658
C -2.6639 0.7208 0.0964
C -2.6613 1.5975 -0.9185
O -1.6569 1.8694 -1.7830
C -0.2242 0.3565 0.4259
H 3.9296 1.1714 -1.9908
H 2.4416 0.9020 1.1763
H 3.0165 -0.6781 0.7012
H 1.5020 -2.4582 1.1643
H -0.8044 -3.3235 1.3808
H -2.7314 -1.8635 0.8869
H -3.5971 0.5999 0.6280
H -3.5396 2.1821 -1.1493
H -0.9015 1.2887 -1.6259
H -0.0570 1.4049 0.2161

O=C(O)Cc1cccc(/C=C/c2cccs2)c1, C14H12O2S:

Rotational constants (GHz): 1.042, 0.154, 0.138

29
O=C(O)Cc1cccc(/C=C/c2cccs2)c1
O 3.7216 -2.9040 -2.9901
C 2.5747 -2.8838 -2.6303
O 2.1088 -3.6590 -1.6290
C 1.4966 -1.9926 -3.1915
C 1.3307 -0.7677 -2.3234
C 2.1009 0.3670 -2.5584
C 1.9634 1.4821 -1.7358
C 1.0638 1.4729 -0.6818
C 0.2774 0.3418 -0.4288
C -0.6953 0.2704 0.6609
C -1.0788 1.2884 1.4500
C -2.0416 1.1990 2.5276
C -2.4963 2.2386 3.3028
C -3.4463 1.8374 4.2776
C -3.6988 0.4965 4.2320
S -2.7855 -0.2825 3.0092
C 0.4329 -0.7714 -1.2593
H 2.8661 -4.1574 -1.2966
H 0.5633 -2.5502 -3.2378
H 1.8001 -1.7084 -4.1953
H 2.8090 0.3758 -3.3761
H 2.5662 2.3605 -1.9187
H 0.9806 2.3450 -0.0488
H -1.1442 -0.7058 0.8173
H -0.6661 2.2790 1.2987
H -2.1543 3.2538 3.1668
H -3.9188 2.5078 4.9781
H -4.3690 -0.0759 4.8501
H -0.1610 -1.6574 -1.0692